Deprotonation enthalpies (computed, isolated molecules, 298.15 K, ±1.9 kJ/mol)

**NNC1CCCC(F)C1**

| ion formed | atom | deprotonation enthalpy (kJ/mol) |
| --- | --- | --- |
| N[N-]C1CCCC(F)C1 | N | 1613 |
| [NH-]NC1CCCC(F)C1 | N | 1628 |

**NNC1CCCC1**

| ion formed | atom | deprotonation enthalpy (kJ/mol) |
| --- | --- | --- |
| N[N-]C1CCCC1 | N | 1634 |
| [NH-]NC1CCCC1 | N | 1644 |